Calculated reaction thermochemistry (isolated molecules, 298.15 K, ±0.5 to 1.1 kcal/mol):

reaction,type,reaction enthalpy (kcal/mol),Gibbs energy of reaction (kcal/mol),log10 K
O=[N+]([O-])c1noc(OC(CS)Nc2nc(Cl)c(Cl)o2)n1 + O → SCC(Nc1nc(Cl)c(Cl)o1)Oc1ncno1 + O[N+](=O)[O-],reverse of the nitration of the aromatic ring with nitric acid,15.9,14.3,-10.5
SCC(Nc1nc(Cl)c(Cl)o1)Oc1nc(Cl)no1 + Cl → SCC(Nc1nc(Cl)c(Cl)o1)Oc1ncno1 + ClCl,reverse of the chlorination of the aromatic ring,25.8,24.9,-18.3
SC(Cl)C(Nc1nc(Cl)c(Cl)o1)Oc1ncno1 + Cl → SCC(Nc1nc(Cl)c(Cl)o1)Oc1ncno1 + ClCl,reverse of the chlorination of a saturated carbon,23.5,23.0,-16.9
CC(Nc1nc(Cl)c(Cl)o1)Oc1ncno1 + CS → SCC(Nc1nc(Cl)c(Cl)o1)Oc1ncno1 + C,reverse of the exchange of groups with methane,-3.6,-1.4,1.0
SC(Cl)Cc1nnsc1Cl + Cl → SCCc1nnsc1Cl + ClCl,reverse of the chlorination of a saturated carbon,27.7,27.0,-19.8
CCS + Cc1nnsc1Cl → SCCc1nnsc1Cl + C,reverse of the exchange of groups with methane,-3.0,-0.1,0.0
SCC(Cl)c1nnsc1Cl + Cl → SCCc1nnsc1Cl + ClCl,reverse of the chlorination of a saturated carbon,28.3,27.4,-20.1
CCc1nnsc1Cl + CS → SCCc1nnsc1Cl + C,reverse of the exchange of groups with methane,-3.8,-1.4,1.0
SC(Cl)Oc1c[nH]nn1 + Cl → SCOc1c[nH]nn1 + ClCl,reverse of the chlorination of a saturated carbon,25.7,25.2,-18.5
O=[N+]([O-])c1[nH]nnc1OCS + O → SCOc1c[nH]nn1 + O[N+](=O)[O-],reverse of the nitration of the aromatic ring with nitric acid,22.5,21.0,-15.4
SCOc1nn[nH]c1Cl + Cl → SCOc1c[nH]nn1 + ClCl,reverse of the chlorination of the aromatic ring,23.6,23.1,-16.9
SC(Cl)Sc1nnsn1 + Cl → SCSc1nnsn1 + ClCl,reverse of the chlorination of a saturated carbon,23.9,23.5,-17.2
O=S(CS)c1nnsn1 + O → SCSc1nnsn1 + OO,reverse of the oxidation of the sulfur atom with hydrogen peroxide,43.3,42.1,-30.8
SC(Cl)c1cc(Br)nnn1 + Cl → SCc1cc(Br)nnn1 + ClCl,reverse of the chlorination of a saturated carbon,24.7,23.7,-17.4
O=[N+]([O-])c1c(Br)nnnc1CS + O → SCc1cc(Br)nnn1 + O[N+](=O)[O-],reverse of the nitration of the aromatic ring with nitric acid,18.4,16.7,-12.2
SCc1cc(Cl)nnn1 + Br → SCc1cc(Br)nnn1 + Cl,reverse of the exchange of bromine for chlorine,-0.6,-0.6,0.4
Sc1[nH]c(C#Cc2c[nH]nc2Cl)cc1CC1CCCC1 + Cl → Sc1[nH]c(C#Cc2cn[nH]c2)cc1CC1CCCC1 + ClCl,reverse of the chlorination of the aromatic ring,26.8,25.9,-19.0
CC1CCCC1 + Cc1cc(C#Cc2cn[nH]c2)[nH]c1S → Sc1[nH]c(C#Cc2cn[nH]c2)cc1CC1CCCC1 + C,reverse of the exchange of groups with methane,-3.6,-0.3,0.2
Sc1[nH]c(C#Cc2cn[nH]c2Cl)cc1CC1CCCC1 + Cl → Sc1[nH]c(C#Cc2cn[nH]c2)cc1CC1CCCC1 + ClCl,reverse of the chlorination of the aromatic ring,25.8,24.9,-18.3
O=[N+]([O-])c1n[nH]cc1C#Cc1cc(CC2CCCC2)c(S)[nH]1 + O → Sc1[nH]c(C#Cc2cn[nH]c2)cc1CC1CCCC1 + O[N+](=O)[O-],reverse of the nitration of the aromatic ring with nitric acid,24.3,22.4,-16.4
O=[N+]([O-])c1[nH]nnc1S + O → Sc1c[nH]nn1 + O[N+](=O)[O-],reverse of the nitration of the aromatic ring with nitric acid,24.1,21.9,-16.1
Sc1nn[nH]c1Cl + Cl → Sc1c[nH]nn1 + ClCl,reverse of the chlorination of the aromatic ring,24.3,23.8,-17.5
Sc1cc(Cl)c(Cl)c(Br)c1 + Cl → Sc1ccc(Cl)c(Br)c1 + ClCl,reverse of the chlorination of the aromatic ring,26.4,25.9,-19.0
O=[N+]([O-])c1c(S)ccc(Cl)c1Br + O → Sc1ccc(Cl)c(Br)c1 + O[N+](=O)[O-],reverse of the nitration of the aromatic ring with nitric acid,21.5,19.8,-14.5
Sc1ccc(Cl)c(Cl)c1 + Br → Sc1ccc(Cl)c(Br)c1 + Cl,reverse of the exchange of bromine for chlorine,-1.1,-1.1,0.8
O=[N+]([O-])c1cc(S)cc(Br)c1Cl + O → Sc1ccc(Cl)c(Br)c1 + O[N+](=O)[O-],reverse of the nitration of the aromatic ring with nitric acid,21.5,20.2,-14.8